# Conformers (calculated, gas phase, atoms numbered as in the SMILES, hydrogens last, ±0.1 kcal/mol)

## C=C/C=C(/C(N)=O)c1cccs1

conformer: shape, ΔE (kcal/mol)
1: C1-C2-C3-C4 -180°; C3-C4-C5-N6 178°; C4-C5-N6-H17 178°; C3-C4-C8-C9 -80°, 0.00
2: C1-C2-C3-C4 173°; C3-C4-C5-N6 -26°; C4-C5-N6-H17 -25°; C3-C4-C8-C9 -40°, 2.87
3: C1-C2-C3-C4 27°; C3-C4-C5-N6 -177°; C4-C5-N6-H17 177°; C3-C4-C8-C9 -110°, 3.55
4: C1-C2-C3-C4 22°; C3-C4-C5-N6 -175°; C4-C5-N6-H17 1°; C3-C4-C8-C9 77°, 3.93
5: C1-C2-C3-C4 34°; C3-C4-C5-N6 -41°; C4-C5-N6-H17 -174°; C3-C4-C8-C9 -127°, 6.90

## O/C(=C/Cl)Cc1ccncc1

1: H12-O1-C2-C3 -5°; O1-C2-C5-C6 -78°; C2-C5-C6-C7 -96°, 0.00
2: H12-O1-C2-C3 -155°; O1-C2-C5-C6 -56°; C2-C5-C6-C7 -73°, 0.30
3: H12-O1-C2-C3 -154°; O1-C2-C5-C6 -58°; C2-C5-C6-C7 -67°, 0.31

19
O/C(=C/Cl)Cc1ccncc1 conformer 1, 0.00 kcal/mol
O 1.58 -1.75 -1.00
C 1.65 -0.38 -0.93
C 1.96 0.37 -1.99
Cl 2.01 2.09 -1.93
C 1.31 0.12 0.44
C -0.18 0.11 0.67
C -0.94 1.26 0.47
C -2.31 1.20 0.66
N -2.96 0.10 1.03
C -2.23 -1.00 1.22
C -0.85 -1.04 1.06
H 1.71 -2.03 -1.91
H 2.19 -0.05 -2.96
H 1.80 -0.54 1.16
H 1.71 1.12 0.56
H -0.47 2.19 0.16
H -2.92 2.09 0.52
H -2.77 -1.88 1.52
H -0.31 -1.97 1.22

19
O/C(=C/Cl)Cc1ccncc1 conformer 2, 0.30 kcal/mol
O -0.06 -2.37 -0.25
C -0.49 -1.69 0.85
C -0.31 -2.27 2.04
Cl -0.87 -1.59 3.52
C -1.16 -0.37 0.61
C -0.27 0.54 -0.20
C 0.85 1.13 0.38
C 1.67 1.94 -0.40
N 1.45 2.18 -1.70
C 0.38 1.61 -2.24
C -0.50 0.79 -1.55
H 0.13 -1.74 -0.95
H 0.19 -3.22 2.14
H -1.41 0.08 1.56
H -2.09 -0.55 0.06
H 1.08 0.97 1.43
H 2.54 2.41 0.04
H 0.22 1.81 -3.29
H -1.36 0.36 -2.05

19
O/C(=C/Cl)Cc1ccncc1 conformer 3, 0.31 kcal/mol
O 0.29 2.21 -0.94
C -0.87 1.48 -0.95
C -1.65 1.58 -2.03
Cl -3.18 0.80 -2.16
C -1.15 0.68 0.28
C -0.04 -0.30 0.55
C 0.20 -1.37 -0.32
C 1.25 -2.23 -0.05
N 2.07 -2.11 1.00
C 1.84 -1.09 1.82
C 0.81 -0.17 1.64
H 0.92 1.77 -0.36
H -1.36 2.18 -2.88
H -2.10 0.15 0.15
H -1.26 1.36 1.13
H -0.42 -1.51 -1.19
H 1.45 -3.06 -0.71
H 2.51 -1.00 2.67
H 0.67 0.64 2.36

## O/C(=C\Cl)Cc1ccncc1

1: H12-O1-C2-C3 0°; O1-C2-C5-C6 -180°; C2-C5-C6-C7 -90°, 0.00
2: H12-O1-C2-C3 1°; O1-C2-C5-C6 67°; C2-C5-C6-C7 -79°, 0.41
3: H12-O1-C2-C3 -166°; O1-C2-C5-C6 -57°; C2-C5-C6-C7 -55°, 4.20
4: H12-O1-C2-C3 180°; O1-C2-C5-C6 180°; C2-C5-C6-C7 -89°, 5.19

19
O/C(=C\Cl)Cc1ccncc1 conformer 1, 0.00 kcal/mol
O 0.66 -1.85 2.64
C 0.09 -1.18 1.61
C -1.22 -1.20 1.36
Cl -2.29 -2.10 2.37
C 1.11 -0.44 0.81
C 0.54 0.33 -0.34
C 0.40 -0.24 -1.60
C -0.14 0.51 -2.64
N -0.55 1.78 -2.50
C -0.42 2.32 -1.29
C 0.11 1.65 -0.19
H -0.03 -2.32 3.13
H -1.68 -0.66 0.54
H 1.64 0.23 1.49
H 1.84 -1.16 0.45
H 0.72 -1.26 -1.78
H -0.25 0.09 -3.63
H -0.75 3.35 -1.19
H 0.19 2.15 0.76

19
O/C(=C\Cl)Cc1ccncc1 conformer 2, 0.41 kcal/mol
O -0.30 1.55 -1.82
C 0.73 1.48 -0.94
C 2.01 1.61 -1.29
Cl 2.45 1.88 -2.94
C 0.29 1.24 0.47
C -0.32 -0.13 0.64
C -1.62 -0.40 0.25
C -2.12 -1.69 0.42
N -1.42 -2.70 0.94
C -0.17 -2.43 1.32
C 0.42 -1.18 1.19
H 0.07 1.68 -2.70
H 2.83 1.56 -0.59
H -0.45 2.00 0.73
H 1.15 1.36 1.13
H -2.24 0.37 -0.18
H -3.14 -1.92 0.12
H 0.39 -3.25 1.74
H 1.44 -1.02 1.51

19
O/C(=C\Cl)Cc1ccncc1 conformer 3, 4.20 kcal/mol
O 0.38 -1.05 -2.14
C -0.31 0.11 -1.94
C -1.37 0.40 -2.70
Cl -1.93 -0.63 -3.95
C 0.19 1.02 -0.86
C 0.26 0.33 0.48
C -0.85 -0.30 1.02
C -0.74 -0.92 2.26
N 0.39 -0.96 2.98
C 1.46 -0.35 2.45
C 1.44 0.30 1.21
H 0.95 -1.20 -1.38
H -1.91 1.33 -2.57
H -0.48 1.89 -0.80
H 1.18 1.39 -1.13
H -1.79 -0.32 0.49
H -1.59 -1.42 2.70
H 2.37 -0.39 3.03
H 2.34 0.78 0.84

19
O/C(=C\Cl)Cc1ccncc1 conformer 4, 5.19 kcal/mol
O -2.36 1.30 -1.99
C -1.44 1.02 -1.03
C -1.24 1.87 -0.02
Cl -2.11 3.35 0.10
C -0.71 -0.29 -1.18
C 0.29 -0.57 -0.10
C 1.61 -0.14 -0.21
C 2.50 -0.41 0.82
N 2.16 -1.06 1.94
C 0.90 -1.46 2.04
C -0.07 -1.25 1.06
H -2.37 0.59 -2.63
H -0.53 1.68 0.76
H -0.21 -0.28 -2.15
H -1.45 -1.09 -1.21
H 1.94 0.40 -1.09
H 3.53 -0.08 0.75
H 0.64 -1.99 2.95
H -1.08 -1.60 1.20

## ClCCCl

1: Cl1-C2-C3-Cl4 179°, 0.00
2: Cl1-C2-C3-Cl4 69°, 1.29

8
ClCCCl conformer 1, 0.00 kcal/mol
Cl -1.59 1.35 0.51
C -0.07 0.43 0.62
C 0.07 -0.43 -0.61
Cl 1.60 -1.34 -0.52
H -0.10 -0.17 1.52
H 0.74 1.15 0.68
H -0.74 -1.16 -0.67
H 0.09 0.17 -1.52

8
ClCCCl conformer 2, 1.29 kcal/mol
Cl -1.05 -1.17 1.38
C 0.33 -0.43 0.54
C -0.11 0.37 -0.66
Cl -1.01 1.83 -0.19
H 0.98 -1.25 0.21
H 0.85 0.19 1.25
H 0.76 0.70 -1.22
H -0.76 -0.22 -1.31